**Calculated deprotonation enthalpies (isolated molecules, 298.15 K, machine-learned potential, ±0.5 kcal/mol)**

C#CC=CCSC:

ion formed: atom | deprotonation enthalpy (kcal/mol)
[C-]#CC=CCSC: C | 368.3

C#CCC=CC(F)(F)F:

[C-]#CCC=CC(F)(F)F: C | 370.8

C#CCC=CCC(=C)C:

[C-]#CCC=CCC(=C)C: C | 378.2

C#CCC=CCC(=O)OC:

C#CCC=C[CH-]C(=O)OC: C | 353.7
[C-]#CCC=CCC(=O)OC: C | 377.3

C#CCC=CCC1CC1:

[C-]#CCC=CCC1CC1: C | 378.7

C#CCC=CCC=C:

[C-]#CCC=CCC=C: C | 378.2

C#CCC=CCCC:

[C-]#CCC=CCCC: C | 378.9

C#CCC=CCCN:

[C-]#CCC=CCCN: C | 376.8
C#CCC=CCC[NH-]: N | 392.2

C#CCC=CCc1ccc(Cl)cc1:

[C-]#CCC=CCc1ccc(Cl)cc1: C | 373.2

C#CCC=CO[N+](=O)[O-]:

[C-]#CCC=CO[N+](=O)[O-]: C | 370.7

C#CCC=CS(C)(=O)=O:

C#CCC=CS([CH2-])(=O)=O: C | 364.2
[C-]#CCC=CS(C)(=O)=O: C | 367.9

C#CCC=CSC:

[C-]#CCC=CSC: C | 375.5